## Tautomers (calculated, gas phase, 298.15 K, from a machine-learned potential, ±0.4 kcal/mol)

tautomer A: tautomer B | ΔH (A to B) (kcal/mol) | ΔG (A to B) (kcal/mol)
OCC1=CN=CC(=S)C1: OCc1cncc(S)c1 | -26.1 | -26.3